# Electron affinities of radicals, calculated (gas phase, 298.15 K, ±2 kJ/mol)

radical: anion | electron affinity (kJ/mol)
[NH]c1nc(=O)[nH]cc1Cc1ccccc1: [NH-]c1nc(=O)[nH]cc1Cc1ccccc1 | 312
NC1=NC(=O)[N]C=C1Cc1ccccc1: Nc1nc(=O)[n-]cc1Cc1ccccc1 | 293
[NH]c1nc(=O)[nH]cc1F: [NH-]c1nc(=O)[nH]cc1F | 326
NC1=NC(=O)[N]C=C1F: Nc1nc(=O)[n-]cc1F | 294
[NH]c1nc(=O)[nH]cc1O: [NH-]c1nc(=O)[nH]cc1O | 319
NC1=NC(=O)[N]C=C1O: Nc1nc(=O)[n-]cc1O | 261
Nc1nc(=O)[nH]cc1[O]: Nc1nc(=O)[nH]cc1[O-] | 224